Proton affinities, calculated (isolated molecules, 298.15 K, ±3 kJ/mol):

O=C(Nc1ccc2ccncc2c1)NC1CCCCN1

ion formed: atom; proton affinity (kJ/mol)
O=C(Nc1ccc2cc[nH+]cc2c1)NC1CCCCN1: N; 989.7
O=C(Nc1ccc2ccncc2c1)NC1CCCC[NH2+]1: N; 971.6
[OH+]=C(Nc1ccc2ccncc2c1)NC1CCCCN1: O; 960.9

O=C(Nc1ccc2oc(OC3CCOCN3)nc2c1)c1ccsc1

O=C(Nc1ccc2oc(OC3CCOCN3)[nH+]c2c1)c1ccsc1: N; 959.5
O=C(Nc1ccc2oc(OC3CCOC[NH2+]3)nc2c1)c1ccsc1: N; 946.1
[OH+]=C(Nc1ccc2oc(OC3CCOCN3)nc2c1)c1ccsc1: O; 928.4